Proton affinities, calculated (gas phase, 298.15 K, machine-learned potential, ±0.02 eV)

O=C1CC(C(F)(F)F)CN1F:

ion formed,atom,proton affinity (eV)
[OH+]=C1CC(C(F)(F)F)CN1F,O,8.592

O=C1CC(C(F)(F)F)CN1[N+](=O)[O-]:

ion formed,atom,proton affinity (eV)
O=[N+]([O-])N1CC(C(F)(F)F)CC1=[OH+],O,8.520

O=C1CC(C2CC2)CN1C(F)(F)F:

ion formed,atom,proton affinity (eV)
[OH+]=C1CC(C2CC2)CN1C(F)(F)F,O,8.848

O=C1CC(C2CC2)CN1CO:

ion formed,atom,proton affinity (eV)
OCN1CC(C2CC2)CC1=[OH+],O,9.409

O=C1CC(C2CC2)CN1Cc1ccccc1:

ion formed,atom,proton affinity (eV)
[OH+]=C1CC(C2CC2)CN1Cc1ccccc1,O,9.651

O=C1CC(C2CC2)CN1F:

ion formed,atom,proton affinity (eV)
[OH+]=C1CC(C2CC2)CN1F,O,8.977

O=C1CC(C2CC2)CN1[N+](=O)[O-]:

ion formed,atom,proton affinity (eV)
O=[N+]([O-])N1CC(C2CC2)CC1=[OH+],O,8.855

O=C1CC(C2CC2)CN1c1ccccc1:

ion formed,atom,proton affinity (eV)
[OH+]=C1CC(C2CC2)CN1c1ccccc1,O,9.558